**Conformers (computed, gas phase, atoms numbered as in the SMILES, hydrogens last, from a machine-learned potential, ±0.004 eV)**

COC[C@@H]1N[C@@H]1B(O)O:

| conformer | shape | relative energy (eV) |
| --- | --- | --- |
| 1 | C1-O2-C3-C4 178°; O2-C3-C4-N5 -88°; N5-C6-B7-O8 0°; C6-B7-O8-H18 3°; C6-B7-O9-H19 -179°; hydrogen bond O8-H···N5 2.20 Å | 0.000 |
| 2 | C1-O2-C3-C4 -74°; O2-C3-C4-N5 168°; N5-C6-B7-O8 179°; C6-B7-O8-H18 -179°; C6-B7-O9-H19 3°; hydrogen bond O9-H···N5 2.21 Å | 0.010 |
| 3 | C1-O2-C3-C4 180°; O2-C3-C4-N5 53°; N5-C6-B7-O8 16°; C6-B7-O8-H18 -12°; C6-B7-O9-H19 -177° | 0.056 |
| 4 | C1-O2-C3-C4 76°; O2-C3-C4-N5 152°; N5-C6-B7-O8 4°; C6-B7-O8-H18 2°; C6-B7-O9-H19 5°; hydrogen bond O8-H···N5 2.22 Å | 0.166 |

COC[C@@H]1N[C@H]1Br:

| conformer | shape | relative energy (eV) |
| --- | --- | --- |
| 1 | C1-O2-C3-C4 -180°; O2-C3-C4-N5 37° | 0.000 |
| 2 | C1-O2-C3-C4 178°; O2-C3-C4-N5 157° | 0.031 |
| 3 | C1-O2-C3-C4 -68°; O2-C3-C4-N5 166° | 0.036 |
| 4 | C1-O2-C3-C4 178°; O2-C3-C4-N5 -88° | 0.042 |
| 5 | C1-O2-C3-C4 72°; O2-C3-C4-N5 -91° | 0.046 |

COC[C@@H]1N[C@@H]1C(=O)O:

| conformer | shape | relative energy (eV) |
| --- | --- | --- |
| 1 | C1-O2-C3-C4 178°; O2-C3-C4-N5 150°; N5-C6-C7-O8 -14°; C6-C7-O9-H18 179° | 0.000 |
| 2 | C1-O2-C3-C4 180°; O2-C3-C4-N5 -80°; N5-C6-C7-O8 -13°; C6-C7-O9-H18 -179° | 0.030 |
| 3 | C1-O2-C3-C4 69°; O2-C3-C4-N5 -91°; N5-C6-C7-O8 -12°; C6-C7-O9-H18 -180° | 0.032 |
| 4 | C1-O2-C3-C4 179°; O2-C3-C4-N5 -88°; N5-C6-C7-O8 -178°; C6-C7-O9-H18 3°; hydrogen bond O9-H···N5 1.99 Å | 0.033 |
| 5 | C1-O2-C3-C4 -179°; O2-C3-C4-N5 162°; N5-C6-C7-O8 179°; C6-C7-O9-H18 4°; hydrogen bond O9-H···N5 2.00 Å | 0.059 |

COC[C@@H]1N[C@@H]1C(C)(C)C:

| conformer | shape | relative energy (eV) |
| --- | --- | --- |
| 1 | C1-O2-C3-C4 177°; O2-C3-C4-N5 142°; N5-C6-C7-C8 -42° | 0.000 |
| 2 | C1-O2-C3-C4 178°; O2-C3-C4-N5 -102°; N5-C6-C7-C8 -42° | 0.037 |
| 3 | C1-O2-C3-C4 66°; O2-C3-C4-N5 136°; N5-C6-C7-C8 -41° | 0.045 |
| 4 | C1-O2-C3-C4 71°; O2-C3-C4-N5 -101°; N5-C6-C7-C8 79° | 0.046 |

COC[C@@H]1N[C@H]1C(C)(C)C:

| conformer | shape | relative energy (eV) |
| --- | --- | --- |
| 1 | C1-O2-C3-C4 -178°; O2-C3-C4-N5 39°; N5-C6-C7-C8 -76° | 0.000 |
| 2 | C1-O2-C3-C4 -179°; O2-C3-C4-N5 -78°; N5-C6-C7-C8 42° | 0.042 |
| 3 | C1-O2-C3-C4 177°; O2-C3-C4-N5 160°; N5-C6-C7-C8 45° | 0.049 |
| 4 | C1-O2-C3-C4 177°; O2-C3-C4-N5 -90°; N5-C6-C7-C8 -81° | 0.087 |

COC[C@@H]1N[C@@H]1C(C)=O:

| conformer | shape | relative energy (eV) |
| --- | --- | --- |
| 1 | C1-O2-C3-C4 179°; O2-C3-C4-N5 142°; N5-C6-C7-C8 175°; hydrogen bond N5-H···O9 2.30 Å | 0.000 |
| 2 | C1-O2-C3-C4 179°; O2-C3-C4-N5 145°; N5-C6-C7-C8 174° | 0.000 |
| 3 | C1-O2-C3-C4 70°; O2-C3-C4-N5 -91°; N5-C6-C7-C8 170° | 0.067 |
| 4 | C1-O2-C3-C4 72°; O2-C3-C4-N5 146°; N5-C6-C7-C8 175°; hydrogen bond N5-H···O9 2.28 Å | 0.077 |
| 5 | C1-O2-C3-C4 75°; O2-C3-C4-N5 149°; N5-C6-C7-C8 173°; hydrogen bond N5-H···O9 2.29 Å | 0.078 |